Geometry (computed, isolated molecules, Å, at the energy minimum):

22
C4H12NO4P
C 0.34 -2.19 -1.11
O -0.53 2.12 0.39
O -0.44 0.12 -1.05
O 1.18 0.42 0.76
H 2.66 0.36 2.15
H 0.52 -2.22 -0.03
H -1.77 3.72 0.43
H -2.49 2.21 1.05
C -0.80 -1.24 -1.38
O -1.26 -0.14 1.36
H 2.26 -2.46 -1.74
H 1.83 -0.91 -1.60
H -1.02 -1.21 -2.45
C -1.86 2.64 0.29
H -2.26 2.44 -0.70
P -0.35 0.56 0.45
C 1.61 0.63 2.12
H 1.49 1.68 2.38
N 1.50 -1.81 -1.90
H -1.68 -1.51 -0.81
H 1.04 0.00 2.79
H 0.01 -3.18 -1.41

Structure: COP(=O)(OC)OCCN